Calculated conformers (isolated molecules, atoms numbered as in the SMILES, hydrogens last, machine-learned potential, ±0.4 kJ/mol)

NC(=O)[C@@]1(CS(N)(=O)=O)C[C@@H]2OCC[C@@]2(C(=O)O)CN1:

| conformer | shape | ΔE (kJ/mol) |
| --- | --- | --- |
| 1 | H21-N1-C2-O3 180°; N1-C2-C4-C5 86°; C2-C4-C5-S6 59°; C4-C5-S6-N7 -69°; C5-S6-N7-H25 92°; C2 on C4 axial; C5 on C4 equatorial; O12 on C11 equatorial; C14 on C15 equatorial; C16 on C15 axial; hydrogen bond N7-H···O3 2.21 Å; hydrogen bond O18-H···O12 1.78 Å | 0.00 |
| 2 | H21-N1-C2-O3 17°; N1-C2-C4-C5 113°; C2-C4-C5-S6 -72°; C4-C5-S6-N7 -74°; C5-S6-N7-H25 100°; C2 on C4 axial; C5 on C4 equatorial; O12 on C11 equatorial; C14 on C15 equatorial; C16 on C15 axial; hydrogen bond N20-H···O17 2.19 Å | 6.84 |
| 3 | H21-N1-C2-O3 1°; N1-C2-C4-C5 90°; C2-C4-C5-S6 171°; C4-C5-S6-N7 -82°; C5-S6-N7-H25 118°; C2 on C4 axial; C5 on C4 equatorial; O12 on C11 equatorial; C14 on C15 equatorial; C16 on C15 axial; hydrogen bond N20-H···O8 2.21 Å | 11.38 |
| 4 | H21-N1-C2-O3 9°; N1-C2-C4-C5 76°; C2-C4-C5-S6 -97°; C4-C5-S6-N7 -79°; C5-S6-N7-H25 -119°; C2 on C4 axial; C5 on C4 equatorial; O12 on C11 equatorial; C14 on C15 equatorial; C16 on C15 axial; hydrogen bond N1-H···O8 2.01 Å; hydrogen bond O18-H···N20 1.74 Å; hydrogen bond N20-H···O8 2.15 Å | 17.82 |
| 5 | H21-N1-C2-O3 -12°; N1-C2-C4-C5 -97°; C2-C4-C5-S6 83°; C4-C5-S6-N7 -168°; C5-S6-N7-H25 -121°; C2 on C4 axial; C5 on C4 equatorial; O12 on C11 equatorial; C14 on C15 equatorial; C16 on C15 axial; hydrogen bond N1-H···O8 2.23 Å | 25.14 |

NC(=O)[C@@]1(CS(N)(=O)=O)C[C@@H]2OCC[C@]2(C(=O)O)CN1:

| conformer | shape | ΔE (kJ/mol) |
| --- | --- | --- |
| 1 | H21-N1-C2-O3 178°; N1-C2-C4-C5 157°; C2-C4-C5-S6 -57°; C4-C5-S6-N7 103°; C5-S6-N7-H25 165°; hydrogen bond N1-H···O17 2.26 Å; hydrogen bond N7-H···O3 2.04 Å; hydrogen bond N20-H···O8 2.15 Å | 0.00 |
| 2 | H21-N1-C2-O3 -180°; N1-C2-C4-C5 92°; C2-C4-C5-S6 -176°; C4-C5-S6-N7 -70°; C5-S6-N7-H25 -137°; hydrogen bond N7-H···O12 1.93 Å; hydrogen bond N20-H···O8 2.03 Å | 8.15 |
| 3 | H21-N1-C2-O3 15°; N1-C2-C4-C5 125°; C2-C4-C5-S6 -72°; C4-C5-S6-N7 -74°; C5-S6-N7-H25 -115° | 10.97 |
| 4 | H21-N1-C2-O3 -2°; N1-C2-C4-C5 138°; C2-C4-C5-S6 -73°; C4-C5-S6-N7 173°; C5-S6-N7-H25 124°; hydrogen bond N20-H···O9 2.16 Å | 15.10 |

NC(=O)[C@@]1(CS(N)(=O)=O)C[C@H]2OCC[C@]2(C(=O)O)CN1:

| conformer | shape | ΔE (kJ/mol) |
| --- | --- | --- |
| 1 | H21-N1-C2-O3 1°; N1-C2-C4-C5 154°; C2-C4-C5-S6 -56°; C4-C5-S6-N7 97°; C5-S6-N7-H25 78°; C2 on C4 equatorial; C5 on C4 axial; O12 on C11 equatorial; C14 on C15 equatorial; C16 on C15 axial; hydrogen bond N7-H···O3 2.01 Å; hydrogen bond N20-H···O8 2.08 Å | 0.00 |
| 2 | H21-N1-C2-O3 5°; N1-C2-C4-C5 151°; C2-C4-C5-S6 -55°; C4-C5-S6-N7 96°; C5-S6-N7-H25 78°; C2 on C4 equatorial; C5 on C4 axial; O12 on C11 equatorial; C14 on C15 equatorial; C16 on C15 axial; hydrogen bond N7-H···O3 2.01 Å; hydrogen bond N20-H···O9 2.11 Å | 3.69 |
| 3 | H21-N1-C2-O3 174°; N1-C2-C4-C5 146°; C2-C4-C5-S6 -81°; C4-C5-S6-N7 156°; C5-S6-N7-H25 -102°; C2 on C4 equatorial; C5 on C4 axial; O12 on C11 equatorial; C14 on C15 equatorial; C16 on C15 axial; hydrogen bond O18-H···N20 1.75 Å | 11.03 |
| 4 | H21-N1-C2-O3 13°; N1-C2-C4-C5 119°; C2-C4-C5-S6 -72°; C4-C5-S6-N7 -75°; C5-S6-N7-H25 -144°; C2 on C4 equatorial; C5 on C4 axial; O12 on C11 equatorial; C14 on C15 equatorial; C16 on C15 axial; hydrogen bond O18-H···O12 1.78 Å | 13.72 |
| 5 | H21-N1-C2-O3 179°; N1-C2-C4-C5 165°; C2-C4-C5-S6 85°; C4-C5-S6-N7 -51°; C5-S6-N7-H25 82°; C2 on C4 equatorial; C5 on C4 axial; O12 on C11 equatorial; C14 on C15 equatorial; C16 on C15 axial; hydrogen bond N1-H···O17 2.29 Å; hydrogen bond N7-H···O3 2.18 Å | 27.76 |

NC(=O)[C@@]1(Cc2ccncn2)CCC[C@@]2(/C=N/O)CCC[C@@H]21:

| conformer | shape | ΔE (kJ/mol) |
| --- | --- | --- |
| 1 | H23-N1-C2-O3 -170°; N1-C2-C4-C5 -129°; C2-C4-C5-C6 59°; C4-C5-C6-C7 -92°; C14-C15-C16-N17 13°; C2 on C4 equatorial; C5 on C4 axial; C16 on C15 axial; C19 on C15 equatorial; C21 on C22 equatorial | 0.00 |
| 2 | H23-N1-C2-O3 8°; N1-C2-C4-C5 7°; C2-C4-C5-C6 70°; C4-C5-C6-C7 88°; C14-C15-C16-N17 154°; C2 on C4 equatorial; C5 on C4 axial; C16 on C15 axial; C19 on C15 equatorial; C21 on C22 equatorial; hydrogen bond N1-H···N11 1.99 Å | 3.01 |
| 3 | H23-N1-C2-O3 8°; N1-C2-C4-C5 11°; C2-C4-C5-C6 66°; C4-C5-C6-C7 86°; C14-C15-C16-N17 -158°; C2 on C4 equatorial; C5 on C4 axial; C16 on C15 axial; C19 on C15 equatorial; C21 on C22 equatorial; hydrogen bond N1-H···N11 2.00 Å | 6.05 |
| 4 | H23-N1-C2-O3 174°; N1-C2-C4-C5 143°; C2-C4-C5-C6 -62°; C4-C5-C6-C7 80°; C14-C15-C16-N17 17°; C2 on C4 equatorial; C5 on C4 axial; C16 on C15 axial; C19 on C15 equatorial; C21 on C22 equatorial | 8.17 |

NC(=O)[C@@]1(Cc2ccncn2)CCC[C@@]2(/C=N/O)CCC[C@H]21:

| conformer | shape | ΔE (kJ/mol) |
| --- | --- | --- |
| 1 | H23-N1-C2-O3 10°; N1-C2-C4-C5 34°; C2-C4-C5-C6 57°; C4-C5-C6-C7 85°; C14-C15-C16-N17 9°; C2 on C4 equatorial; C5 on C4 axial; C16 on C15 axial; C19 on C15 equatorial; C21 on C22 axial; hydrogen bond N1-H···N11 2.16 Å | 0.00 |
| 2 | H23-N1-C2-O3 -156°; N1-C2-C4-C5 -131°; C2-C4-C5-C6 75°; C4-C5-C6-C7 142°; C14-C15-C16-N17 9°; C2 on C4 equatorial; C5 on C4 axial; C16 on C15 axial; C19 on C15 equatorial; C21 on C22 axial | 0.48 |
| 3 | H23-N1-C2-O3 -154°; N1-C2-C4-C5 -78°; C2-C4-C5-C6 99°; C4-C5-C6-C7 126°; C14-C15-C16-N17 5°; C2 on C4 equatorial; C5 on C4 axial; C16 on C15 axial; C19 on C15 equatorial; C21 on C22 axial; hydrogen bond N1-H···N11 2.07 Å | 3.30 |
| 4 | H23-N1-C2-O3 9°; N1-C2-C4-C5 50°; C2-C4-C5-C6 49°; C4-C5-C6-C7 6°; C14-C15-C16-N17 8°; C2 on C4 equatorial; C5 on C4 axial; C16 on C15 axial; C19 on C15 equatorial; C21 on C22 axial | 10.62 |
| 5 | H23-N1-C2-O3 -14°; N1-C2-C4-C5 61°; C2-C4-C5-C6 64°; C4-C5-C6-C7 -82°; C14-C15-C16-N17 -174°; C2 on C4 equatorial; C5 on C4 axial; C16 on C15 axial; C19 on C15 equatorial; C21 on C22 axial | 10.74 |

NC(=O)[C@@]1(Cc2ccncn2)CCC[C@@]2(/C=N\O)CCC[C@@H]21:

| conformer | shape | ΔE (kJ/mol) |
| --- | --- | --- |
| 1 | H23-N1-C2-O3 158°; N1-C2-C4-C5 14°; C2-C4-C5-C6 64°; C4-C5-C6-C7 86°; C14-C15-C16-N17 56°; C2 on C4 equatorial; C5 on C4 axial; C16 on C15 axial; C19 on C15 equatorial; C21 on C22 equatorial; hydrogen bond N1-H···N11 2.00 Å | 0.00 |
| 2 | H23-N1-C2-O3 4°; N1-C2-C4-C5 144°; C2-C4-C5-C6 -67°; C4-C5-C6-C7 74°; C14-C15-C16-N17 60°; C2 on C4 equatorial; C5 on C4 axial; C16 on C15 axial; C19 on C15 equatorial; C21 on C22 equatorial | 4.24 |
| 3 | H23-N1-C2-O3 14°; N1-C2-C4-C5 142°; C2-C4-C5-C6 -71°; C4-C5-C6-C7 -144°; C14-C15-C16-N17 60°; C2 on C4 equatorial; C5 on C4 axial; C16 on C15 axial; C19 on C15 equatorial; C21 on C22 equatorial | 10.49 |
| 4 | H23-N1-C2-O3 162°; N1-C2-C4-C5 -52°; C2-C4-C5-C6 -66°; C4-C5-C6-C7 62°; C14-C15-C16-N17 60°; C2 on C4 equatorial; C5 on C4 axial; C16 on C15 axial; C19 on C15 equatorial; C21 on C22 equatorial | 10.52 |